**Electron affinities of radicals, computed (isolated molecules, 298.15 K, from a machine-learned potential, ±1.9 kJ/mol)**

radical	anion	electron affinity (kJ/mol)
CSCC([O])CC(C)C	CSCC([O-])CC(C)C	221
[NH]Nc1[nH]nnc1N	[NH-]Nc1[nH]nnc1N	101
N[N]c1[nH]nnc1N	N[N-]c1[nH]nnc1N	125
NNC1=C(N)N=N[N]1	NNc1[n-]nnc1N	225
[NH]c1nn[nH]c1NN	[NH-]c1nn[nH]c1NN	145
CCC(=S)O[CH]S(C)=O	CCC(=S)O[CH-]S(C)=O	216
[CH2]S(=O)COC(=S)CC	[CH2-]S(=O)COC(=S)CC	204